Electron affinities of radicals (calculated, isolated molecules, 298.15 K, machine-learned potential, ±0.02 eV)

| radical | anion | electron affinity (eV) |
| --- | --- | --- |
| [O]Cc1cnccc1C=O | O=Cc1ccncc1C[O-] | 2.584 |
| [O]c1cnccc1C=O | O=Cc1ccncc1[O-] | 3.195 |